Computed bond dissociation enthalpy by substituent (gas phase, 298.15 K, ±0.02 eV)

substituent	molecule	product	bond dissociation enthalpy (eV)
tert-butyl	CC(C)(C)CC(N)C(=O)O	CC(C)(C)C[C](N)C(=O)O + [H]	3.319
fluoro	NC(CF)C(=O)O	N[C](CF)C(=O)O + [H]	3.435
cyano	N#CCC(N)C(=O)O	N#CC[C](N)C(=O)O + [H]	3.439
4-chlorophenyl	NC(Cc1ccc(Cl)cc1)C(=O)O	N[C](Cc1ccc(Cl)cc1)C(=O)O + [H]	3.444
methoxy	COCC(N)C(=O)O	COC[C](N)C(=O)O + [H]	3.468

substituent	molecule	product	bond dissociation enthalpy (eV)
formyl	NCCC(O)(O)C=O	[CH2]CN + O=C[C](O)O	3.171
ethynyl	C#CC(O)(O)CCN	C#C[C](O)O + [CH2]CN	3.647
isopropyl	CC(C)C(O)(O)CCN	CC(C)[C](O)O + [CH2]CN	3.980
H	NCCC(O)O	[CH2]CN + O[CH]O	4.121
trifluoromethoxy	NCCC(O)(O)OC(F)(F)F	[CH2]CN + O[C](O)OC(F)(F)F	4.267

substituent	molecule	product	bond dissociation enthalpy (eV)
phenyl	CC(=O)OC1CC(=O)N(c2ccccc2)C1	CC(=O)OC1[CH]N(c2ccccc2)C(=O)C1 + [H]	4.025
mercapto	CC(=O)OC1CC(=O)N(S)C1	CC(=O)OC1[CH]N(S)C(=O)C1 + [H]	4.035
ethynyl	C#CN1CC(OC(C)=O)CC1=O	C#CN1[CH]C(OC(C)=O)CC1=O + [H]	4.082
acetamido	CC(=O)NN1CC(OC(C)=O)CC1=O	CC(=O)NN1[CH]C(OC(C)=O)CC1=O + [H]	4.123
fluoro	CC(=O)OC1CC(=O)N(F)C1	CC(=O)OC1[CH]N(F)C(=O)C1 + [H]	4.125